Conformers of C[Si](C)(C)c1nnc(S(=O)(=O)NC(F)F)[nH]1 (calculated, gas phase, atoms numbered as in the SMILES, hydrogens last, ±0.004 eV)

conformer: shape | relative energy (eV)
1: C1-Si2-C5-N6 168°; N7-C8-S9-O10 51°; C8-S9-N12-C13 -74°; S9-N12-C13-F14 75° | 0.000
2: C1-Si2-C5-N6 -170°; N7-C8-S9-O10 -173°; C8-S9-N12-C13 -73°; S9-N12-C13-F14 -167° | 0.000
3: C1-Si2-C5-N6 -55°; N7-C8-S9-O10 50°; C8-S9-N12-C13 71°; S9-N12-C13-F14 -109° | 0.023
4: C1-Si2-C5-N6 53°; N7-C8-S9-O10 173°; C8-S9-N12-C13 -72°; S9-N12-C13-F14 110° | 0.023
5: C1-Si2-C5-N6 -55°; N7-C8-S9-O10 170°; C8-S9-N12-C13 70°; S9-N12-C13-F14 76° | 0.109